## Bond lengths and angles (calculated, gas phase, atoms numbered as in the SMILES, hydrogens last)

### N#Cc1cc([N+](=O)[O-])c([N+](=O)[O-])nc1CC(F)(F)F

bond: length (Å)
N1#C2: 1.157
C2-C3: 1.433
C3:C4: 1.392
C4:C5: 1.380
C5-N6: 1.465
N6=O7: 1.218
N6-O8: 1.219
C5:C9: 1.389
C9-N10: 1.474
N10=O11: 1.213
N10-O12: 1.218
C9:N13: 1.313
N13:C14: 1.335
C14-C15: 1.499
C15-C16: 1.515
C16-F17: 1.332
C16-F18: 1.332
C16-F19: 1.338
C14:C3: 1.402

angle: value (degrees)
N1-C2-C3: 178.7
C2-C3-C4: 119.9
C2-C3-C14: 120.8
C4-C3-C14: 119.3
C3-C4-C5: 118.2
C4-C5-N6: 118.9
C4-C5-C9: 118.4
N6-C5-C9: 122.7
C5-N6-O7: 116.9
C5-N6-O8: 116.6
O7-N6-O8: 126.5
C5-C9-N10: 122.2
C5-C9-N13: 123.9
N10-C9-N13: 113.9

### N#Cc1cc([N+](=O)[O-])cnc1/C=N/[C@H]1CC[C@H]2CCC[C@@H]21

bond: length (Å)
N1#C2: 1.158
C2-C3: 1.435
C3:C4: 1.391
C4:C5: 1.381
C5-N6: 1.464
N6=O7: 1.221
N6-O8: 1.221
C5:C9: 1.387
C9:N10: 1.330
N10:C11: 1.338
C11-C12: 1.473
C12=N13: 1.268
N13-C14: 1.445
C14-C15: 1.559
C15-C16: 1.555
C16-C17: 1.520
C17-C18: 1.519
C18-C19: 1.558
C19-C20: 1.559
C20-C21: 1.517
C11:C3: 1.408
C21-C14: 1.519
C21-C17: 1.518

angle: value (degrees)
N1-C2-C3: 172.3
C2-C3-C4: 117.3
C2-C3-C11: 124.1
C4-C3-C11: 118.6
C3-C4-C5: 117.7
C4-C5-N6: 119.5
C4-C5-C9: 120.8
N6-C5-C9: 119.7
C5-N6-O7: 117.2
C5-N6-O8: 117.3
O7-N6-O8: 125.5
C5-C9-N10: 121.6
C9-N10-C11: 119.1
N10-C11-C12: 114.3

### N#Cc1cc([N+](=O)[O-])cnc1/C=N/[C@H]1CC[C@@H]2CCC[C@@H]21

bond: length (Å)
N1#C2: 1.158
C2-C3: 1.435
C3:C4: 1.391
C4:C5: 1.381
C5-N6: 1.464
N6=O7: 1.221
N6-O8: 1.221
C5:C9: 1.386
C9:N10: 1.330
N10:C11: 1.338
C11-C12: 1.473
C12=N13: 1.267
N13-C14: 1.451
C14-C15: 1.531
C15-C16: 1.529
C16-C17: 1.535
C17-C18: 1.538
C18-C19: 1.526
C19-C20: 1.526
C20-C21: 1.536
C11:C3: 1.409
C21-C14: 1.538
C21-C17: 1.561

angle: value (degrees)
N1-C2-C3: 172.3
C2-C3-C4: 117.4
C2-C3-C11: 124.0
C4-C3-C11: 118.6
C3-C4-C5: 117.7
C4-C5-N6: 119.5
C4-C5-C9: 120.8
N6-C5-C9: 119.7
C5-N6-O7: 117.3
C5-N6-O8: 117.2
O7-N6-O8: 125.5
C5-C9-N10: 121.6
C9-N10-C11: 119.1
N10-C11-C12: 114.3

### N#Cc1cc2c([nH]1)C[C@H](S)[C@H]1CCCC[C@H]1C2

bond: length (Å)
N1#C2: 1.160
C2-C3: 1.415
C3:C4: 1.382
C4:C5: 1.413
C5:C6: 1.378
C6:N7: 1.364
C6-C8: 1.487
C8-C9: 1.537
C9-S10: 1.829
C9-C11: 1.546
C11-C12: 1.537
C12-C13: 1.526
C13-C14: 1.525
C14-C15: 1.526
C15-C16: 1.528
C16-C17: 1.532
N7:C3: 1.374
C16-C11: 1.550
C17-C5: 1.492

angle: value (degrees)
N1-C2-C3: 179.3
C2-C3-C4: 130.6
C2-C3-N7: 121.6
C4-C3-N7: 107.8
C3-C4-C5: 107.3
C4-C5-C6: 107.4
C4-C5-C17: 129.3
C6-C5-C17: 123.2
C5-C6-N7: 108.2
C5-C6-C8: 128.5
N7-C6-C8: 123.3
C6-N7-C3: 109.4
C6-C8-C9: 113.4
C8-C9-S10: 108.1

### N#Cc1cc2c([nH]1)C[C@H](S)[C@H]1CCCC[C@@H]1C2

bond: length (Å)
N1#C2: 1.160
C2-C3: 1.415
C3:C4: 1.382
C4:C5: 1.414
C5:C6: 1.375
C6:N7: 1.363
C6-C8: 1.483
C8-C9: 1.539
C9-S10: 1.837
C9-C11: 1.547
C11-C12: 1.536
C12-C13: 1.521
C13-C14: 1.516
C14-C15: 1.517
C15-C16: 1.534
C16-C17: 1.537
N7:C3: 1.375
C16-C11: 1.551
C17-C5: 1.490

angle: value (degrees)
N1-C2-C3: 179.3
C2-C3-C4: 130.6
C2-C3-N7: 121.6
C4-C3-N7: 107.8
C3-C4-C5: 107.2
C4-C5-C6: 107.4
C4-C5-C17: 129.5
C6-C5-C17: 123.0
C5-C6-N7: 108.3
C5-C6-C8: 127.6
N7-C6-C8: 124.0
C6-N7-C3: 109.3
C6-C8-C9: 112.9
C8-C9-S10: 102.6

### N#Cc1cc2c(c(NO)c1)CCCC2

bond: length (Å)
N1#C2: 1.158
C2-C3: 1.435
C3:C4: 1.389
C4:C5: 1.395
C5:C6: 1.395
C6:C7: 1.408
C7-N8: 1.413
N8-O9: 1.419
C7:C10: 1.385
C6-C11: 1.509
C11-C12: 1.523
C12-C13: 1.520
C13-C14: 1.521
C10:C3: 1.396
C14-C5: 1.510

angle: value (degrees)
N1-C2-C3: 179.9
C2-C3-C4: 119.7
C2-C3-C10: 119.4
C4-C3-C10: 120.9
C3-C4-C5: 120.2
C4-C5-C6: 119.8
C4-C5-C14: 118.9
C6-C5-C14: 121.3
C5-C6-C7: 119.1
C5-C6-C11: 121.9
C7-C6-C11: 119.0
C6-C7-N8: 117.3
C6-C7-C10: 121.3
N8-C7-C10: 121.4